Computed conformers (gas phase, atoms numbered as in the SMILES, hydrogens last, machine-learned potential, ±0.1 kcal/mol)

N#Cc1ncnc(Cl)c1C(=O)[C@]12N[C@H]1CCCC[C@H]2OC(F)(F)F

{"conformer": "1", "shape": "C7-C9-C10-O11 96°; C9-C10-C12-N13 20°; C18-C19-O20-C21 -126°; C19-O20-C21-F22 61°", "energy_above_the_lowest_kcal_per_mol": 0.00}
{"conformer": "2", "shape": "C7-C9-C10-O11 -75°; C9-C10-C12-N13 22°; C18-C19-O20-C21 -124°; C19-O20-C21-F22 -179°; hydrogen bond N13-H···O20 2.30 Å", "energy_above_the_lowest_kcal_per_mol": 0.58}
{"conformer": "3", "shape": "C7-C9-C10-O11 114°; C9-C10-C12-N13 -159°; C18-C19-O20-C21 -87°; C19-O20-C21-F22 -173°; hydrogen bond N13-H···O11 2.21 Å", "energy_above_the_lowest_kcal_per_mol": 1.64}
{"conformer": "4", "shape": "C7-C9-C10-O11 103°; C9-C10-C12-N13 11°; C18-C19-O20-C21 -108°; C19-O20-C21-F22 -63°", "energy_above_the_lowest_kcal_per_mol": 3.38}
{"conformer": "5", "shape": "C7-C9-C10-O11 -69°; C9-C10-C12-N13 13°; C18-C19-O20-C21 -96°; C19-O20-C21-F22 -61°", "energy_above_the_lowest_kcal_per_mol": 4.01}

N#Cc1ncnc(N)c1CC(=O)c1cc2ccccc2cn1

{"conformer": "1", "shape": "N6-C7-N8-H24 10°; C7-C9-C10-C11 67°; C9-C10-C11-O12 -95°; C10-C11-C13-C14 179°; hydrogen bond N8-H···O12 2.03 Å", "energy_above_the_lowest_kcal_per_mol": 0.00}
{"conformer": "2", "shape": "N6-C7-N8-H24 -8°; C7-C9-C10-C11 -83°; C9-C10-C11-O12 -64°; C10-C11-C13-C14 162°; hydrogen bond N8-H···N22 2.04 Å", "energy_above_the_lowest_kcal_per_mol": 1.56}
{"conformer": "3", "shape": "N6-C7-N8-H24 11°; C7-C9-C10-C11 71°; C9-C10-C11-O12 -16°; C10-C11-C13-C14 -175°; hydrogen bond N8-H···O12 2.21 Å", "energy_above_the_lowest_kcal_per_mol": 2.18}

N#Cc1ncnc(/N=N/[C@H]2CCN[C@H]2OC(F)(F)F)n1

{"conformer": "1", "shape": "N6-C7-N8-N9 -120°; N8-N9-C10-C11 17°; N13-C14-O15-C16 -94°; C14-O15-C16-F17 56°", "energy_above_the_lowest_kcal_per_mol": 0.00}
{"conformer": "2", "shape": "N6-C7-N8-N9 -125°; N8-N9-C10-C11 116°; N13-C14-O15-C16 -93°; C14-O15-C16-F17 56°", "energy_above_the_lowest_kcal_per_mol": 0.13}
{"conformer": "3", "shape": "N6-C7-N8-N9 -59°; N8-N9-C10-C11 119°; N13-C14-O15-C16 -94°; C14-O15-C16-F17 176°", "energy_above_the_lowest_kcal_per_mol": 0.29}
{"conformer": "4", "shape": "N6-C7-N8-N9 63°; N8-N9-C10-C11 123°; N13-C14-O15-C16 -129°; C14-O15-C16-F17 62°", "energy_above_the_lowest_kcal_per_mol": 0.50}
{"conformer": "5", "shape": "N6-C7-N8-N9 60°; N8-N9-C10-C11 130°; N13-C14-O15-C16 -92°; C14-O15-C16-F17 -65°", "energy_above_the_lowest_kcal_per_mol": 2.33}

N#Cc1ncnc(/N=N/[C@H]2CCN[C@@H]2OC(F)(F)F)n1

{"conformer": "1", "shape": "N6-C7-N8-N9 -63°; N8-N9-C10-C11 108°; N13-C14-O15-C16 148°; C14-O15-C16-F17 -64°", "energy_above_the_lowest_kcal_per_mol": 0.00}
{"conformer": "2", "shape": "N6-C7-N8-N9 -126°; N8-N9-C10-C11 108°; N13-C14-O15-C16 146°; C14-O15-C16-F17 -64°", "energy_above_the_lowest_kcal_per_mol": 0.01}
{"conformer": "3", "shape": "N6-C7-N8-N9 58°; N8-N9-C10-C11 106°; N13-C14-O15-C16 146°; C14-O15-C16-F17 176°", "energy_above_the_lowest_kcal_per_mol": 0.20}
{"conformer": "4", "shape": "N6-C7-N8-N9 129°; N8-N9-C10-C11 120°; N13-C14-O15-C16 91°; C14-O15-C16-F17 67°", "energy_above_the_lowest_kcal_per_mol": 0.56}
{"conformer": "5", "shape": "N6-C7-N8-N9 -126°; N8-N9-C10-C11 116°; N13-C14-O15-C16 145°; C14-O15-C16-F17 -63°", "energy_above_the_lowest_kcal_per_mol": 0.83}